**Torsional profiles, calculated (isolated molecules, the rest relaxed at each angle, atoms numbered as in the SMILES, hydrogens last, from a machine-learned potential, ±0.1 kcal/mol)**

C/N=C(/C)CC#N:

| N2-C3-C5-C6 angle (degrees) | energy (kcal/mol) |
| --- | --- |
| 0 | 3.4 |
| 30 | 2.2 |
| 60 | 0.2 |
| 90 | 0.3 |
| 120 | 0.4 |
| 150 | 0.3 |
| 180 | 0.0 |
| 210 | 0.3 |
| 240 | 0.4 |
| 270 | 0.3 |
| 300 | 0.2 |
| 330 | 2.2 |

FC[C@@H]1COCO1:

| F1-C2-C3-C4 angle (degrees) | energy (kcal/mol) |
| --- | --- |
| 0 | 3.9 |
| 30 | 1.3 |
| 60 | 0.0 |
| 90 | 3.9 |
| 120 | 8.1 |
| 150 | 4.5 |
| 180 | 1.6 |
| 210 | 2.4 |
| 240 | 3.5 |
| 270 | 1.4 |
| 300 | 0.2 |
| 330 | 2.4 |

C#CCc1cccc(C)c1:

| C2-C3-C4-C5 angle (degrees) | energy (kcal/mol) |
| --- | --- |
| 0 | 0.1 |
| 30 | 0.1 |
| 60 | 0.4 |
| 90 | 0.5 |
| 120 | 0.4 |
| 150 | 0.1 |
| 180 | 0.0 |
| 210 | 0.1 |
| 240 | 0.4 |
| 270 | 0.5 |
| 300 | 0.4 |
| 330 | 0.1 |

c1ccc(-c2ccn[nH]2)cc1:

| C3-C4-C5-C6 angle (degrees) | energy (kcal/mol) |
| --- | --- |
| 0 | 0.4 |
| 30 | 0.0 |
| 60 | 1.0 |
| 90 | 2.2 |
| 120 | 1.0 |
| 150 | 0.0 |
| 180 | 0.4 |
| 210 | 0.0 |
| 240 | 1.0 |
| 270 | 2.2 |
| 300 | 1.0 |
| 330 | 0.0 |

C#CC[C@@H]1CSCS1:

| C2-C3-C4-C5 angle (degrees) | energy (kcal/mol) |
| --- | --- |
| 0 | 4.4 |
| 30 | 2.2 |
| 60 | 1.3 |
| 90 | 3.2 |
| 120 | 5.2 |
| 150 | 3.2 |
| 180 | 1.0 |
| 210 | 2.4 |
| 240 | 3.8 |
| 270 | 1.5 |
| 300 | 0.0 |
| 330 | 2.4 |

CC(=O)OC1=NNCC1:

| C2-O4-C5-N6 angle (degrees) | energy (kcal/mol) |
| --- | --- |
| 0 | 4.4 |
| 30 | 3.3 |
| 60 | 2.3 |
| 90 | 1.0 |
| 120 | 0.0 |
| 150 | 0.7 |
| 180 | 1.6 |
| 210 | 0.7 |
| 240 | 0.0 |
| 270 | 1.0 |
| 300 | 2.3 |
| 330 | 3.3 |